Computed bonds broken and formed (isolated molecules, 298.15 K, bond dissociation enthalpies in kJ/mol, ±3 kJ/mol)

FC(F)(F)c1cccc(Cc2ccccc2)n1 + C -> CC(F)(F)F + c1ccc(Cc2ccccn2)cc1; broken C-C in FC(F)(F)c1cccc(Cc2ccccc2)n1 437.9, C-H in C 438.0; formed C-C in CC(F)(F)F 430.4, C-H in c1ccc(Cc2ccccn2)cc1 448.2; ΔH 875.9 - 878.6 = -2.7 kJ/mol